Bond strengths (calculated, gas phase, 298.15 K, ±0.6 kcal/mol)

CS(=O)(=O)c1cccc2ccc(S)cc12:

bond,radicals formed,bond dissociation enthalpy (kcal/mol)
C-H,CS(=O)(=O)c1[c]ccc2ccc(S)cc12 + [H],114.7
C-H,CS(=O)(=O)c1c[c]cc2ccc(S)cc12 + [H],113.6
C-H,CS(=O)(=O)c1cccc2c[c]c(S)cc12 + [H],113.5
C-H,CS(=O)(=O)c1cccc2[c]cc(S)cc12 + [H],113.3
C-H,CS(=O)(=O)c1cc[c]c2ccc(S)cc12 + [H],113.2
C-H,CS(=O)(=O)c1cccc2ccc(S)[c]c12 + [H],112.8
C-H,[CH2]S(=O)(=O)c1cccc2ccc(S)cc12 + [H],104.5
C-S,CS(=O)(=O)c1cccc2cc[c]cc12 + [SH],88.4
C-S,C[S](=O)=O + Sc1ccc2ccc[c]c2c1,82.5
S-H,CS(=O)(=O)c1cccc2ccc([S])cc12 + [H],81.4
C-S,[CH3] + O=[S](=O)c1cccc2ccc(S)cc12,72.2

CSc1ccc2cccc(C(C)(C)C)c2c1:

bond,radicals formed,bond dissociation enthalpy (kcal/mol)
C-H,CSc1[c]cc2cccc(C(C)(C)C)c2c1 + [H],113.4
C-H,CSc1ccc2[c]ccc(C(C)(C)C)c2c1 + [H],113.2
C-H,CSc1c[c]c2cccc(C(C)(C)C)c2c1 + [H],112.8
C-H,CSc1ccc2c[c]cc(C(C)(C)C)c2c1 + [H],112.7
C-H,CSc1ccc2cc[c]c(C(C)(C)C)c2c1 + [H],109.8
C-H,CSc1[c]c2c(C(C)(C)C)cccc2cc1 + [H],107.4
C-H,[CH2]C(C)(C)c1cccc2ccc(SC)cc12 + [H],99.2
C-H,[CH2]Sc1ccc2cccc(C(C)(C)C)c2c1 + [H],94.0
C-C,CSc1ccc2ccc[c]c2c1 + C[C](C)C,93.6
C-S,C[S] + CC(C)(C)c1cccc2cc[c]cc12,87.2
C-C,CSc1ccc2cccc([C](C)C)c2c1 + [CH3],74.2
C-S,[CH3] + CC(C)(C)c1cccc2ccc([S])cc12,66.5

CSc1ccc2cccc(C(C)=O)c2c1:

bond,radicals formed,bond dissociation enthalpy (kcal/mol)
C-H,CSc1[c]cc2cccc(C(C)=O)c2c1 + [H],113.4
C-H,CSc1ccc2c[c]cc(C(C)=O)c2c1 + [H],113.3
C-H,CSc1c[c]c2cccc(C(C)=O)c2c1 + [H],113.0
C-H,CSc1ccc2[c]ccc(C(C)=O)c2c1 + [H],113.0
C-H,CSc1ccc2cc[c]c(C(C)=O)c2c1 + [H],110.6
C-H,CSc1[c]c2c(C(C)=O)cccc2cc1 + [H],110.2
C-C,CSc1ccc2ccc[c]c2c1 + C[C]=O,96.1
C-H,[CH2]C(=O)c1cccc2ccc(SC)cc12 + [H],95.9
C-H,[CH2]Sc1ccc2cccc(C(C)=O)c2c1 + [H],94.6
C-S,C[S] + CC(=O)c1cccc2cc[c]cc12,87.9
C-C,CSc1ccc2cccc([C]=O)c2c1 + [CH3],82.2
C-S,[CH3] + CC(=O)c1cccc2ccc([S])cc12,68.8

CSc1ccc2cccc(C(C)C)c2c1:

bond,radicals formed,bond dissociation enthalpy (kcal/mol)
C-H,CSc1ccc2[c]ccc(C(C)C)c2c1 + [H],113.2
C-H,CSc1[c]cc2cccc(C(C)C)c2c1 + [H],113.2
C-H,CSc1c[c]c2cccc(C(C)C)c2c1 + [H],112.9
C-H,CSc1ccc2c[c]cc(C(C)C)c2c1 + [H],112.7
C-H,CSc1ccc2cc[c]c(C(C)C)c2c1 + [H],111.4
C-H,CSc1[c]c2c(C(C)C)cccc2cc1 + [H],110.8
C-H,[CH2]C(C)c1cccc2ccc(SC)cc12 + [H],102.1
C-C,CSc1ccc2ccc[c]c2c1 + C[CH]C,99.9
C-H,[CH2]Sc1ccc2cccc(C(C)C)c2c1 + [H],94.0
C-H,CSc1ccc2cccc([C](C)C)c2c1 + [H],89.0
C-S,C[S] + CC(C)c1cccc2cc[c]cc12,87.2
C-C,C[CH]c1cccc2ccc(SC)cc12 + [CH3],75.0
C-S,[CH3] + CC(C)c1cccc2ccc([S])cc12,66.6

CSc1ccc2cccc(C(F)(F)F)c2c1:

bond,radicals formed,bond dissociation enthalpy (kcal/mol)
C-F,CSc1ccc2cccc([C](F)F)c2c1 + [F],118.7
C-H,CSc1ccc2cc[c]c(C(F)(F)F)c2c1 + [H],113.8
C-H,CSc1ccc2c[c]cc(C(F)(F)F)c2c1 + [H],113.6
C-H,CSc1[c]cc2cccc(C(F)(F)F)c2c1 + [H],113.6
C-H,CSc1c[c]c2cccc(C(F)(F)F)c2c1 + [H],113.3
C-H,CSc1ccc2[c]ccc(C(F)(F)F)c2c1 + [H],113.3
C-H,CSc1[c]c2c(C(F)(F)F)cccc2cc1 + [H],112.4
C-C,CSc1ccc2ccc[c]c2c1 + F[C](F)F,110.3
C-H,[CH2]Sc1ccc2cccc(C(F)(F)F)c2c1 + [H],94.7
C-S,C[S] + FC(F)(F)c1cccc2cc[c]cc12,87.9
C-S,[CH3] + FC(F)(F)c1cccc2ccc([S])cc12,68.8

CSc1ccc2cccc(C(N)=O)c2c1:

bond,radicals formed,bond dissociation enthalpy (kcal/mol)
C-H,CSc1[c]cc2cccc(C(N)=O)c2c1 + [H],113.4
C-H,CSc1ccc2c[c]cc(C(N)=O)c2c1 + [H],113.2
C-H,CSc1ccc2[c]ccc(C(N)=O)c2c1 + [H],113.1
C-H,CSc1c[c]c2cccc(C(N)=O)c2c1 + [H],113.1
C-H,CSc1[c]c2c(C(N)=O)cccc2cc1 + [H],112.0
C-H,CSc1ccc2cc[c]c(C(N)=O)c2c1 + [H],111.0
N-H,CSc1ccc2cccc(C([NH])=O)c2c1 + [H],110.4
C-C,CSc1ccc2ccc[c]c2c1 + N[C]=O,99.9
C-N,CSc1ccc2cccc([C]=O)c2c1 + [NH2],96.4
C-H,[CH2]Sc1ccc2cccc(C(N)=O)c2c1 + [H],94.5
C-S,C[S] + NC(=O)c1cccc2cc[c]cc12,87.9
C-S,[CH3] + NC(=O)c1cccc2ccc([S])cc12,68.6

CSc1ccc2cccc(C3CC3)c2c1:

bond,radicals formed,bond dissociation enthalpy (kcal/mol)
C-H,CSc1[c]cc2cccc(C3CC3)c2c1 + [H],113.4
C-H,CSc1ccc2[c]ccc(C3CC3)c2c1 + [H],113.2
C-H,CSc1c[c]c2cccc(C3CC3)c2c1 + [H],112.9
C-H,CSc1ccc2c[c]cc(C3CC3)c2c1 + [H],112.7
C-C,CSc1ccc2ccc[c]c2c1 + [CH]1CC1,112.7
C-H,CSc1ccc2cc[c]c(C3CC3)c2c1 + [H],112.5
C-H,CSc1[c]c2c(C3CC3)cccc2cc1 + [H],112.2
C-H,CSc1ccc2cccc(C3[CH]C3)c2c1 + [H],108.7
C-H,CSc1ccc2cccc([C]3CC3)c2c1 + [H],95.3
C-H,[CH2]Sc1ccc2cccc(C3CC3)c2c1 + [H],94.1
C-S,C[S] + [c]1ccc2cccc(C3CC3)c2c1,87.3
C-S,[CH3] + [S]c1ccc2cccc(C3CC3)c2c1,66.9

CSc1ccc2cccc(F)c2c1:

bond,radicals formed,bond dissociation enthalpy (kcal/mol)
C-F,CSc1ccc2ccc[c]c2c1 + [F],126.8
C-H,CSc1ccc2cc[c]c(F)c2c1 + [H],115.4
C-H,CSc1ccc2[c]ccc(F)c2c1 + [H],113.9
C-H,CSc1[c]c2c(F)cccc2cc1 + [H],113.7
C-H,CSc1[c]cc2cccc(F)c2c1 + [H],113.4
C-H,CSc1c[c]c2cccc(F)c2c1 + [H],113.3
C-H,CSc1ccc2c[c]cc(F)c2c1 + [H],113.2
C-H,[CH2]Sc1ccc2cccc(F)c2c1 + [H],94.5
C-S,C[S] + Fc1cccc2cc[c]cc12,87.6
C-S,[CH3] + Fc1cccc2ccc([S])cc12,67.8